Isomers (computed, isolated molecules, 298.15 K):

C11H18O3S (±1 kJ/mol):

| isomer | relative enthalpy (kJ/mol) |
| --- | --- |
| CC[C@@H](CCO)[C@H]1C[C@H]1C#CS(C)(=O)=O | 0.0 |
| CC[C@@H](CCO)[C@@H]1C[C@@H]1C#CS(C)(=O)=O | 11.4 |
| CC[C@@H](CCO)[C@@H]1C[C@H]1C#CS(C)(=O)=O | 21.1 |
| CC[C@@H](CCO)[C@H]1C[C@@H]1C#CS(C)(=O)=O | 21.4 |

C14H11N (±3 kJ/mol):

| isomer | relative enthalpy (kJ/mol) |
| --- | --- |
| c1ccc(-c2cc3ccccc3[nH]2)cc1 | 0.0 |
| c1ccc(-c2cccc3cc[nH]c23)cc1 | 3.7 |
| c1ccc(-c2ccc3cc[nH]c3c2)cc1 | 7.2 |
| Cc1ccc(-c2ccc(C#N)cc2)cc1 | 26.5 |
| N#Cc1cccc2ccc(C3CC3)cc12 | 97.2 |
| N#Cc1ccc2cccc(C3CC3)c2c1 | 103.1 |
| C#Cc1cccc(-c2ccc(N)cc2)c1 | 166.4 |
| CC#Cc1cccc(-c2ccncc2)c1 | 178.3 |
| C#Cc1cccnc1-c1ccc(C)cc1 | 190.5 |
| C#CCc1ncccc1-c1ccccc1 | 204.9 |
| C#Cc1ccc2ccc(C3CC3)nc2c1 | 242.2 |
| C#Cc1ccc2ccc(C3CC3)cc2n1 | 261.0 |

C11H14O4 (±3 kJ/mol):

| isomer | relative enthalpy (kJ/mol) |
| --- | --- |
| COC(=O)c1ccc(C)c([C@@H](C)O)c1O | 0.0 |
| CCCOc1ccc(CO)c(C(=O)O)c1 | 41.3 |
| O=C(OCCO)[C@@H](O)Cc1ccccc1 | 53.0 |
| CO[C@@H](O)Cc1ccccc1OC(C)=O | 54.9 |
| CCOc1ccc(C(=O)O)c(OCC)c1 | 57.0 |
| CO[C@@H](O)C(=O)OCCc1ccccc1 | 83.1 |
| COCOC(=O)[C@@H](O)Cc1ccccc1 | 87.7 |

C6H8O3 (±0.8 kJ/mol):

| isomer | relative enthalpy (kJ/mol) |
| --- | --- |
| O=C(O)[C@@H]1C[C@H]1[C@H]1CO1 | 0.0 |
| O=C(O)[C@@H]1C[C@H]1[C@@H]1CO1 | 0.5 |
| O=C(O)[C@@H]1C[C@@H]1[C@H]1CO1 | 8.1 |
| O=C(O)[C@@H]1C[C@@H]1[C@@H]1CO1 | 9.8 |